Computed conformers (gas phase, atoms numbered as in the SMILES, hydrogens last, machine-learned potential, ±0.4 kJ/mol):

OB(O)CO/C=C\Cc1ccccc1

conformer,shape,ΔE (kJ/mol)
1,H15-O1-B2-O3 -178°; O1-B2-O3-H16 1°; O1-B2-C4-O5 9°; B2-C4-O5-C6 -165°; C4-O5-C6-C7 172°,0.00
2,H15-O1-B2-O3 179°; O1-B2-O3-H16 -1°; O1-B2-C4-O5 -9°; B2-C4-O5-C6 162°; C4-O5-C6-C7 176°,0.61
3,H15-O1-B2-O3 1°; O1-B2-O3-H16 -177°; O1-B2-C4-O5 -172°; B2-C4-O5-C6 81°; C4-O5-C6-C7 -163°,2.41
4,H15-O1-B2-O3 -180°; O1-B2-O3-H16 180°; O1-B2-C4-O5 -1°; B2-C4-O5-C6 179°; C4-O5-C6-C7 -179°,13.94
5,H15-O1-B2-O3 2°; O1-B2-O3-H16 -17°; O1-B2-C4-O5 113°; B2-C4-O5-C6 87°; C4-O5-C6-C7 -144°,30.85

O/C=C\OCC(F)(F)F

conformer,shape,ΔE (kJ/mol)
1,H10-O1-C2-C3 0°; C2-C3-O4-C5 138°; C3-O4-C5-C6 180°; O4-C5-C6-F7 179°,0.00
2,H10-O1-C2-C3 0°; C2-C3-O4-C5 159°; C3-O4-C5-C6 89°; O4-C5-C6-F7 -62°,0.37
3,H10-O1-C2-C3 179°; C2-C3-O4-C5 0°; C3-O4-C5-C6 -180°; O4-C5-C6-F7 61°,14.78
4,H10-O1-C2-C3 -177°; C2-C3-O4-C5 164°; C3-O4-C5-C6 -84°; O4-C5-C6-F7 62°,16.02
5,H10-O1-C2-C3 -174°; C2-C3-O4-C5 174°; C3-O4-C5-C6 -85°; O4-C5-C6-F7 64°,16.05

O/C=C/OCCCl

conformer,shape,ΔE (kJ/mol)
1,H8-O1-C2-C3 0°; C2-C3-O4-C5 1°; C3-O4-C5-C6 179°; O4-C5-C6-Cl7 -70°,0.00
2,H8-O1-C2-C3 -2°; C2-C3-O4-C5 133°; C3-O4-C5-C6 -76°; O4-C5-C6-Cl7 -180°,0.82
3,H8-O1-C2-C3 -3°; C2-C3-O4-C5 0°; C3-O4-C5-C6 81°; O4-C5-C6-Cl7 -179°,2.58
4,H8-O1-C2-C3 -142°; C2-C3-O4-C5 -1°; C3-O4-C5-C6 178°; O4-C5-C6-Cl7 -70°,2.58

O/C=C\OCCCl

conformer,shape,ΔE (kJ/mol)
1,H8-O1-C2-C3 -3°; C2-C3-O4-C5 121°; C3-O4-C5-C6 -72°; O4-C5-C6-Cl7 -62°,0.00
2,H8-O1-C2-C3 1°; C2-C3-O4-C5 145°; C3-O4-C5-C6 -76°; O4-C5-C6-Cl7 180°,2.39
3,H8-O1-C2-C3 1°; C2-C3-O4-C5 -127°; C3-O4-C5-C6 174°; O4-C5-C6-Cl7 -67°,2.60
4,H8-O1-C2-C3 0°; C2-C3-O4-C5 180°; C3-O4-C5-C6 180°; O4-C5-C6-Cl7 -180°,4.82
5,H8-O1-C2-C3 1°; C2-C3-O4-C5 -155°; C3-O4-C5-C6 -104°; O4-C5-C6-Cl7 70°,7.45

O/C=C/OCO

conformer,shape,ΔE (kJ/mol)
1,H7-O1-C2-C3 0°; C2-C3-O4-C5 136°; C3-O4-C5-O6 68°; O4-C5-O6-H12 66°,0.00
2,H7-O1-C2-C3 -2°; C2-C3-O4-C5 -17°; C3-O4-C5-O6 72°; O4-C5-O6-H12 64°,0.66
3,H7-O1-C2-C3 -164°; C2-C3-O4-C5 -145°; C3-O4-C5-O6 -68°; O4-C5-O6-H12 -64°,3.47
4,H7-O1-C2-C3 174°; C2-C3-O4-C5 -121°; C3-O4-C5-O6 73°; O4-C5-O6-H12 -67°,5.46
5,H7-O1-C2-C3 1°; C2-C3-O4-C5 -3°; C3-O4-C5-O6 -180°; O4-C5-O6-H12 64°,8.60

O/C=C\OCO

conformer,shape,ΔE (kJ/mol)
1,H7-O1-C2-C3 -1°; C2-C3-O4-C5 -44°; C3-O4-C5-O6 85°; O4-C5-O6-H12 63°; hydrogen bond O1-H···O6 1.79 Å,0.00
2,H7-O1-C2-C3 1°; C2-C3-O4-C5 -162°; C3-O4-C5-O6 -68°; O4-C5-O6-H12 -64°,1.24
3,H7-O1-C2-C3 2°; C2-C3-O4-C5 -103°; C3-O4-C5-O6 73°; O4-C5-O6-H12 -74°,1.95
4,H7-O1-C2-C3 0°; C2-C3-O4-C5 -139°; C3-O4-C5-O6 -171°; O4-C5-O6-H12 63°,10.13
5,H7-O1-C2-C3 -172°; C2-C3-O4-C5 -9°; C3-O4-C5-O6 75°; O4-C5-O6-H12 -81°,10.46